**Electron affinities of radicals, calculated (isolated molecules, 298.15 K, from a machine-learned potential, ±0.6 kcal/mol)**

| radical | anion | electron affinity (kcal/mol) |
| --- | --- | --- |
| O=C([CH]F)Nc1cccc(CO)c1 | O=C([CH-]F)Nc1cccc(CO)c1 | 44.6 |
| [O]Cc1cccc(NC(=O)CF)c1 | O=C(CF)Nc1cccc(C[O-])c1 | 54.9 |
| O=C(CF)[N]c1cccc(CO)c1 | O=C(CF)[N-]c1cccc(CO)c1 | 71.4 |